Heats of reaction (computed, isolated molecules, 298.15 K, from a machine-learned potential, ±0.7 kcal/mol)

reaction	type	heat of reaction (kcal/mol)	ΔG (kcal/mol)
CS(=O)(=O)CC(=O)NCBr + ClCl -> CS(=O)(=O)CC(=O)NC(Cl)Br + Cl	chlorination of a saturated carbon	-24.1	-23.5
CS(=O)(=O)CC(=O)NCBr + C -> CC(=O)NCBr + CS(C)(=O)=O	exchange of groups with methane	3.6	0.3